## Calculated conformers (isolated molecules, atoms numbered as in the SMILES, hydrogens last, machine-learned potential, ±0.4 kJ/mol)

### CC(C)CC(=O)Nc1cccc(CN)c1

conformer: shape | energy above the lowest (kJ/mol)
- 1: C1-C2-C4-C5 -172°; C2-C4-C5-O6 45°; C4-C5-N7-C8 -176°; C5-N7-C8-C9 0°; C11-C12-C13-N14 149° | 0.00
- 2: C1-C2-C4-C5 -173°; C2-C4-C5-O6 55°; C4-C5-N7-C8 178°; C5-N7-C8-C9 -172°; C11-C12-C13-N14 105° | 0.73
- 3: C1-C2-C4-C5 64°; C2-C4-C5-O6 50°; C4-C5-N7-C8 -177°; C5-N7-C8-C9 174°; C11-C12-C13-N14 -108° | 0.75
- 4: C1-C2-C4-C5 64°; C2-C4-C5-O6 55°; C4-C5-N7-C8 179°; C5-N7-C8-C9 -174°; C11-C12-C13-N14 -35° | 1.38
- 5: C1-C2-C4-C5 57°; C2-C4-C5-O6 -104°; C4-C5-N7-C8 -176°; C5-N7-C8-C9 -2°; C11-C12-C13-N14 -145° | 3.10

### CC(C)CC(=O)Nc1cccc(N)c1

- 1: C1-C2-C4-C5 173°; C2-C4-C5-O6 -52°; C4-C5-N7-C8 179°; C5-N7-C8-C9 -177°; C11-C12-N13-H28 28° | 0.00
- 2: C1-C2-C4-C5 61°; C2-C4-C5-O6 59°; C4-C5-N7-C8 179°; C5-N7-C8-C9 -179°; C11-C12-N13-H28 -159° | 0.16
- 3: C1-C2-C4-C5 177°; C2-C4-C5-O6 103°; C4-C5-N7-C8 177°; C5-N7-C8-C9 180°; C11-C12-N13-H28 -159° | 3.31
- 4: C1-C2-C4-C5 173°; C2-C4-C5-O6 -52°; C4-C5-N7-C8 180°; C5-N7-C8-C9 3°; C11-C12-N13-H28 -26° | 3.91
- 5: C1-C2-C4-C5 -60°; C2-C4-C5-O6 84°; C4-C5-N7-C8 176°; C5-N7-C8-C9 -176°; C11-C12-N13-H28 -28° | 5.08